**Conformers, computed (isolated molecules, atoms numbered as in the SMILES, hydrogens last, from a machine-learned potential, ±0.1 kcal/mol)**

CCO[C@@]1(OC(=O)[C@@H]2O[C@@H]3SCC[C@H]3O2)CC[C@@H](C)[C@@H]1N

conformer: shape | relative energy (kcal/mol)
- 1: C1-C2-O3-C4 -177°; C2-O3-C4-O5 64°; O3-C4-O5-C6 175°; C4-O5-C6-O7 6°; O5-C6-C8-O9 83° | 0.00
- 2: C1-C2-O3-C4 158°; C2-O3-C4-O5 -61°; O3-C4-O5-C6 -171°; C4-O5-C6-O7 -6°; O5-C6-C8-O9 31° | 0.04
- 3: C1-C2-O3-C4 -168°; C2-O3-C4-O5 -64°; O3-C4-O5-C6 90°; C4-O5-C6-O7 -10°; O5-C6-C8-O9 -74° | 0.64
- 4: C1-C2-O3-C4 111°; C2-O3-C4-O5 -75°; O3-C4-O5-C6 87°; C4-O5-C6-O7 2°; O5-C6-C8-O9 93° | 0.89
- 5: C1-C2-O3-C4 -174°; C2-O3-C4-O5 -54°; O3-C4-O5-C6 -172°; C4-O5-C6-O7 -3°; O5-C6-C8-O9 -135° | 1.49

CCO[C@@]1(OC(=O)[C@@H]2O[C@@H]3SCC[C@H]3O2)CC[C@H](C)[C@@H]1N

- 1: C1-C2-O3-C4 155°; C2-O3-C4-O5 -63°; O3-C4-O5-C6 -61°; C4-O5-C6-O7 -20°; O5-C6-C8-O9 -77° | 0.00
- 2: C1-C2-O3-C4 -155°; C2-O3-C4-O5 62°; O3-C4-O5-C6 64°; C4-O5-C6-O7 15°; O5-C6-C8-O9 79° | 0.29
- 3: C1-C2-O3-C4 109°; C2-O3-C4-O5 -68°; O3-C4-O5-C6 94°; C4-O5-C6-O7 -2°; O5-C6-C8-O9 82° | 2.04
- 4: C1-C2-O3-C4 170°; C2-O3-C4-O5 -62°; O3-C4-O5-C6 -40°; C4-O5-C6-O7 18°; O5-C6-C8-O9 -150° | 2.45

CCO[C@@]1(OC(=O)c2ccccc2)CCS1

- 1: C1-C2-O3-C4 169°; C2-O3-C4-O5 71°; O3-C4-O5-C6 -93°; C4-O5-C6-O7 4°; O5-C6-C8-C9 3° | 0.00
- 2: C1-C2-O3-C4 172°; C2-O3-C4-O5 59°; O3-C4-O5-C6 72°; C4-O5-C6-O7 3°; O5-C6-C8-C9 -1° | 0.28
- 3: C1-C2-O3-C4 171°; C2-O3-C4-O5 65°; O3-C4-O5-C6 172°; C4-O5-C6-O7 -4°; O5-C6-C8-C9 -179° | 0.44

CCO[C@@]1(OC(F)(F)F)[C@@H]2C[C@@H]2NC[C@@]1(C(N)=O)C(F)F

- 1: C1-C2-O3-C4 166°; C2-O3-C4-O5 -99°; O3-C4-O5-C6 54°; C4-O5-C6-F7 48°; C14-C15-C16-N17 -178°; hydrogen bond N17-H···O3 2.07 Å | 0.00
- 2: C1-C2-O3-C4 -117°; C2-O3-C4-O5 -65°; O3-C4-O5-C6 128°; C4-O5-C6-F7 -176°; C14-C15-C16-N17 166°; hydrogen bond N13-H···O18 2.18 Å | 0.08
- 3: C1-C2-O3-C4 -167°; C2-O3-C4-O5 -140°; O3-C4-O5-C6 47°; C4-O5-C6-F7 34°; C14-C15-C16-N17 -174°; hydrogen bond N17-H···O3 2.07 Å | 1.74
- 4: C1-C2-O3-C4 -170°; C2-O3-C4-O5 -136°; O3-C4-O5-C6 47°; C4-O5-C6-F7 155°; C14-C15-C16-N17 -169°; hydrogen bond N17-H···O3 2.04 Å | 2.97

CCO[C@@]1(OC(F)(F)F)[C@H]2C[C@@H]2NC[C@@]1(C(N)=O)C(F)F

- 1: C1-C2-O3-C4 -171°; C2-O3-C4-O5 -64°; O3-C4-O5-C6 122°; C4-O5-C6-F7 -175°; C14-C15-C16-N17 154°; O3 on C4 axial; O5 on C4 equatorial; C11 on C10 equatorial; C11 on C12 equatorial; C16 on C15 axial; C19 on C15 equatorial | 0.00
- 2: C1-C2-O3-C4 -168°; C2-O3-C4-O5 -64°; O3-C4-O5-C6 121°; C4-O5-C6-F7 -170°; C14-C15-C16-N17 167° | 1.58
- 3: C1-C2-O3-C4 -166°; C2-O3-C4-O5 -59°; O3-C4-O5-C6 123°; C4-O5-C6-F7 67°; C14-C15-C16-N17 149° | 2.56
- 4: C1-C2-O3-C4 159°; C2-O3-C4-O5 -98°; O3-C4-O5-C6 63°; C4-O5-C6-F7 170°; C14-C15-C16-N17 170° | 2.84
- 5: C1-C2-O3-C4 114°; C2-O3-C4-O5 -65°; O3-C4-O5-C6 127°; C4-O5-C6-F7 65°; C14-C15-C16-N17 149° | 4.49

CCO[C@@]1(OC(F)(F)F)C[C@H](N[C@@H](OC)c2cncnc2O)CO1

- 1: C1-C2-O3-C4 107°; C2-O3-C4-O5 70°; O3-C4-O5-C6 -153°; C4-O5-C6-F7 -163°; C10-C11-N12-C13 170° | 0.00
- 2: C1-C2-O3-C4 -159°; C2-O3-C4-O5 -54°; O3-C4-O5-C6 167°; C4-O5-C6-F7 -80°; C10-C11-N12-C13 67° | 1.35
- 3: C1-C2-O3-C4 -164°; C2-O3-C4-O5 -53°; O3-C4-O5-C6 169°; C4-O5-C6-F7 160°; C10-C11-N12-C13 171° | 1.57
- 4: C1-C2-O3-C4 179°; C2-O3-C4-O5 67°; O3-C4-O5-C6 -154°; C4-O5-C6-F7 79°; C10-C11-N12-C13 -41° | 1.61
- 5: C1-C2-O3-C4 -174°; C2-O3-C4-O5 177°; O3-C4-O5-C6 168°; C4-O5-C6-F7 38°; C10-C11-N12-C13 68° | 2.41